Calculated electron affinities of radicals (gas phase, 298.15 K, machine-learned potential, ±0.4 kcal/mol):

radical	anion	electron affinity (kcal/mol)
[CH2]C(=O)C(C)=N	[CH2-]C(=O)C(C)=N	53.5
CC(=N)C([NH])=O	CC(=N)C([NH-])=O	77.9